**Reaction energies (computed, isolated molecules, 298.15 K, from a machine-learned potential, ±3 kJ/mol)**

reaction: ΔH (kJ/mol)
COCC(C)CN(C)C + chlorine, ClCl ⇌ COC(Cl)C(C)CN(C)C + hydrogen chloride, Cl: -150
COCC(C)CN(C)C + chlorine, ClCl ⇌ COCC(C)C(Cl)N(C)C + hydrogen chloride, Cl: -153
COCC(C)CSC + chlorine, ClCl ⇌ COCC(CCl)CSC + hydrogen chloride, Cl: -121
COCC(C)CSC + hydrogen peroxide, OO ⇌ COCC(C)CS(C)=O + water, O: -222
CSCC(C)CBr + ammonia, N ⇌ CSCC(C)CN + hydrogen bromide, Br: 26
CSCC(C)CBr + methane, C ⇌ CC(C)CBr + dimethyl sulfide, CSC: 15
CSCC(C)CC(C)C + chlorine, ClCl ⇌ CSCC(C)CC(C)CCl + hydrogen chloride, Cl: -120
CSCC(C)CC(C)C + hydrogen peroxide, OO ⇌ CC(C)CC(C)CS(C)=O + water, O: -214
CSCC(C)CC(N)=O + methane, C ⇌ CC(C)CC(N)=O + dimethyl sulfide, CSC: 19
CSCC(C)CC(N)=O + chlorine, ClCl ⇌ CSC(Cl)C(C)CC(N)=O + hydrogen chloride, Cl: -125
CSCC(C)CCO + methane, C ⇌ CC(C)CCO + dimethyl sulfide, CSC: 19
CSCC(C)CCO ⇌ CSCC(C)CC=O + hydrogen, [H][H]: 69
CSCC(C)CS + methane, C ⇌ CC(C)CS + dimethyl sulfide, CSC: 17
CSCC(C)CS + methane, C ⇌ methanethiol, CS + CSCC(C)C: 18
CSCC(C)CSC + chlorine, ClCl ⇌ CSCC(C)(Cl)CSC + hydrogen chloride, Cl: -135
CSCC(C)CSC + methane, C ⇌ CCCSC + CCSC: 21